**Calculated bonds broken and formed (isolated molecules, 298.15 K, bond dissociation enthalpies in kJ/mol, ±2 kJ/mol)**

CC(=O)NCOCF + hydrogen ([H][H]) -> N-methylacetamide (CNC(C)=O) + OCF
Broken: C-O in CC(=O)NCOCF 337, H-H in hydrogen ([H][H]) 435
Formed: C-H in N-methylacetamide (CNC(C)=O) 392, O-H in OCF 436
ΔH = 772 - 828 = -56 kJ/mol

CC(=O)NCOCN + hydrogen peroxide (OO) -> CC(=O)NO + NCOCO
Broken: N-C in CC(=O)NCOCN 402, O-O in hydrogen peroxide (OO) 210
Formed: N-O in CC(=O)NO 294, C-O in NCOCO 407
ΔH = 612 - 701 = -89 kJ/mol

CC(=O)NCOCc1ccccc1 + hydrogen sulfide (S) -> CC(=O)NCS + benzyl alcohol (OCc1ccccc1)
Broken: C-O in CC(=O)NCOCc1ccccc1 354, S-H in hydrogen sulfide (S) 380
Formed: C-S in CC(=O)NCS 289, O-H in benzyl alcohol (OCc1ccccc1) 440
ΔH = 734 - 729 = 5 kJ/mol